Calculated forces (±0.009 eV/Å), one bond to hydrogen stretched or pressed. Atoms in the order of the SMILES, hydrogens last

molecule,bond,relaxed length (Å),length (Å),"force on H, away from its neighbour (eV/Å)",energy above the relaxed shape (eV)
Cc1ccc(CC(=O)OCC(F)(F)F)cc1,C1–H17,1.089,1.416,-4.434,0.983